Conformers (computed, isolated molecules, atoms numbered as in the SMILES, hydrogens last, from a machine-learned potential, ±0.004 eV)

CC[C@](C)(C#COC)O[C@@H]([P@@](C)c1cncnn1)C(F)(F)F

conformer,shape,energy above the lowest (eV)
1,C1-C2-C3-C4 63°; C2-C3-O9-C10 74°; C3-O9-C10-P11 118°; O9-C10-P11-C12 -128°; C10-P11-C13-C14 71°,0.000
2,C1-C2-C3-C4 -52°; C2-C3-O9-C10 77°; C3-O9-C10-P11 118°; O9-C10-P11-C12 -128°; C10-P11-C13-C14 73°,0.001
3,C1-C2-C3-C4 179°; C2-C3-O9-C10 156°; C3-O9-C10-P11 98°; O9-C10-P11-C12 94°; C10-P11-C13-C14 -131°,0.091
4,C1-C2-C3-C4 -55°; C2-C3-O9-C10 81°; C3-O9-C10-P11 110°; O9-C10-P11-C12 83°; C10-P11-C13-C14 -118°,0.115
5,C1-C2-C3-C4 -60°; C2-C3-O9-C10 154°; C3-O9-C10-P11 95°; O9-C10-P11-C12 93°; C10-P11-C13-C14 -129°,0.141

CC[C@](C)(C(=O)OC)[C@H]1CCC[C@H](S(C)(=O)=O)C1

conformer,shape,energy above the lowest (eV)
1,C1-C2-C3-C4 65°; C2-C3-C5-O6 122°; C3-C5-O7-C8 -179°; C2-C3-C9-C10 167°; C12-C13-S14-C15 70°; C3 on C9 equatorial; S14 on C13 axial,0.000
2,C1-C2-C3-C4 54°; C2-C3-C5-O6 -46°; C3-C5-O7-C8 178°; C2-C3-C9-C10 42°; C12-C13-S14-C15 166°; C3 on C9 equatorial; S14 on C13 axial,0.053
3,C1-C2-C3-C4 -64°; C2-C3-C5-O6 -46°; C3-C5-O7-C8 178°; C2-C3-C9-C10 46°; C12-C13-S14-C15 71°; C3 on C9 equatorial; S14 on C13 axial,0.054
4,C1-C2-C3-C4 65°; C2-C3-C5-O6 -59°; C3-C5-O7-C8 -180°; C2-C3-C9-C10 170°; C12-C13-S14-C15 71°; C3 on C9 equatorial; S14 on C13 axial,0.055
5,C1-C2-C3-C4 49°; C2-C3-C5-O6 -3°; C3-C5-O7-C8 176°; C2-C3-C9-C10 -60°; C12-C13-S14-C15 -72°; C3 on C9 equatorial; S14 on C13 axial,0.102